Geometry (calculated, gas phase, Å, at the energy minimum):

Br[C@H]1CC[C@H](CCC[C@@H]2CCCCN2)C1, C13H24BrN:

Rotational constants (GHz): 1.394, 0.131, 0.127

39
C13H24BrN
C -1.5046 -2.1936 3.3249
H -1.5926 0.4465 -1.5617
H 1.7109 -0.0456 -5.1450
N 0.3569 -0.3615 1.9992
H -1.4623 1.6991 1.9832
H -2.9953 -0.8819 2.4588
Br 1.4436 2.4058 -5.2382
C 0.1619 0.4059 -3.6411
C -0.6249 1.5556 0.0059
H -0.7083 0.6262 -4.2555
H 0.7544 -2.3716 1.7166
H 1.8536 -1.5517 2.8139
H 1.9956 0.9037 -1.0957
H 2.6922 -0.3704 -2.9489
C 2.4858 0.6714 -3.2083
H -0.1571 2.2434 -2.5821
C 1.4809 0.6530 -4.3476
H 0.3203 -3.1357 4.0185
C -0.5729 0.6521 -1.2177
H 0.5088 0.3592 2.6983
H 0.1069 -1.4742 4.5567
C 0.8044 -1.6451 2.5331
H -2.1152 -2.4940 4.1771
C -0.0295 -2.1496 3.7065
H 0.3894 1.7219 0.3706
C 1.7520 1.3701 -2.0504
H -1.9070 -0.0932 3.5953
C -1.0622 -0.3718 1.6440
H -1.1654 -1.0983 0.8297
H -1.0208 2.5308 -0.2902
H 0.1316 -0.6572 -3.3774
H -1.6509 -2.9495 2.5472
C -1.4824 1.0016 1.1389
H 3.4288 1.1406 -3.4770
C 0.2362 1.2491 -2.3602
H 2.0474 2.4157 -1.9859
H -2.5257 0.9404 0.8168
H -0.1284 -0.3097 -0.9454
C -1.9561 -0.8375 2.7929

CN(C)COC(=O)[C@H](N)N(C)C, C7H17N3O2:

Rotational constants (GHz): 1.667, 0.529, 0.479

29
C7H17N3O2
H -0.9344 -0.3470 3.8251
O 0.3248 -0.6151 -0.1282
C -1.3658 0.8187 0.7046
H -1.6270 -1.1502 2.4109
H -1.3685 2.7204 0.0119
H 0.1138 -0.8269 2.4789
N 1.4493 -1.3390 -2.1324
N -1.1525 0.8668 2.1543
H -0.2387 1.9656 3.6611
H 2.2023 0.0035 -0.7629
H -0.3645 -2.4496 -2.0196
H 1.0521 -0.6756 -4.0624
H 1.5480 0.5906 -2.9262
C -0.1702 1.8494 2.5808
N -2.0337 1.9763 0.1742
H 1.1157 -3.3244 -1.5818
C 0.9573 -0.3149 -3.0397
H 2.0358 -1.6935 -0.1963
C 1.6044 -0.9010 -0.8005
O 0.6048 1.6020 -0.4520
H 0.7844 -2.9451 -3.2751
H 0.8608 1.5641 2.3293
C -0.0464 0.6684 -0.0505
H -0.0957 -0.0641 -2.8601
C -0.8768 -0.4333 2.7409
C 0.6986 -2.5768 -2.2545
H -1.9652 -0.0730 0.5218
H -0.3782 2.8113 2.1181
H -2.7345 2.2925 0.8303

COC[C@H](O)CS(C)(=O)=O, C5H12O4S:

Rotational constants (GHz): 2.097, 0.606, 0.536

22
C5H12O4S
H 1.8292 1.7087 0.8053
C 1.0777 -0.6409 -1.2027
C 0.0540 -2.2086 -2.5897
C 0.7746 0.4400 -0.1866
H 1.5969 -0.1875 -2.0527
H -0.9225 -2.6017 -2.8545
O 0.4483 2.1546 2.1805
H 0.6813 -3.0209 -2.2123
O -0.1420 -1.2197 -1.6028
H 0.8858 -0.7223 1.6295
O 1.9998 1.0661 0.1051
C -1.9794 1.6122 1.4435
H 1.7418 -1.3918 -0.7581
C 0.1378 -0.1706 1.0577
S -0.4793 1.0496 2.1860
H -2.6851 0.7880 1.4010
H 0.5269 -1.7840 -3.4795
O -0.8096 0.4097 3.4228
H -2.3499 2.3976 2.0983
H -1.7732 2.0131 0.4554
H 0.0738 1.1443 -0.6506
H -0.6869 -0.8358 0.8041